**Computed conformers of N#Cc1ccc(/C(=N/c2ccco2)[N+](=O)[O-])nc1 (gas phase, atoms numbered as in the SMILES, hydrogens last, machine-learned potential, ±0.1 kcal/mol)**

conformer	shape	energy above the lowest (kcal/mol)
1	C5-C6-C7-N8 1°; C7-N8-C9-C10 180°; C6-C7-N14-O15 -91°	0.00
2	C5-C6-C7-N8 0°; C7-N8-C9-C10 -1°; C6-C7-N14-O15 91°	0.28
3	C5-C6-C7-N8 180°; C7-N8-C9-C10 -179°; C6-C7-N14-O15 89°	3.27